**Bond lengths and angles, calculated (gas phase, atoms numbered as in the SMILES, hydrogens last)**

**CO[C@H](N)c1ccc(F)c([C@H](C)[C@H](C)Cl)n1**

bond: length (Å)
C1-O2: 1.417
O2-C3: 1.399
C3-N4: 1.452
C3-C5: 1.515
C5:C6: 1.391
C6:C7: 1.388
C7:C8: 1.380
C8-F9: 1.343
C8:C10: 1.390
C10-C11: 1.509
C11-C12: 1.526
C11-C13: 1.530
C13-C14: 1.515
C13-Cl15: 1.801
C10:N16: 1.335
N16:C5: 1.335

angle: value (degrees)
C1-O2-C3: 112.7
O2-C3-N4: 110.5
O2-C3-C5: 107.7
N4-C3-C5: 113.7
C3-C5-C6: 122.9
C3-C5-N16: 114.3
C6-C5-N16: 122.8
C5-C6-C7: 118.3
C6-C7-C8: 117.8
C7-C8-F9: 119.1
C7-C8-C10: 121.3
F9-C8-C10: 119.6
C8-C10-C11: 122.6
C8-C10-N16: 120.0

**CO[C@H](N)c1ccc(F)c([C@H](C)[C@@H](C)Cl)n1**

bond: length (Å)
C1-O2: 1.416
O2-C3: 1.432
C3-N4: 1.429
C3-C5: 1.515
C5:C6: 1.391
C6:C7: 1.386
C7:C8: 1.381
C8-F9: 1.342
C8:C10: 1.388
C10-C11: 1.507
C11-C12: 1.530
C11-C13: 1.527
C13-C14: 1.513
C13-Cl15: 1.805
C10:N16: 1.335
N16:C5: 1.333

angle: value (degrees)
C1-O2-C3: 115.1
O2-C3-N4: 115.6
O2-C3-C5: 110.3
N4-C3-C5: 110.0
C3-C5-C6: 120.2
C3-C5-N16: 117.3
C6-C5-N16: 122.5
C5-C6-C7: 118.8
C6-C7-C8: 117.5
C7-C8-F9: 119.1
C7-C8-C10: 121.3
F9-C8-C10: 119.6
C8-C10-C11: 122.6
C8-C10-N16: 120.2

**CO[C@H](N)c1ccc(F)c([C@@H](C)[C@H](C)Cl)n1**

bond: length (Å)
C1-O2: 1.417
O2-C3: 1.399
C3-N4: 1.452
C3-C5: 1.515
C5:C6: 1.390
C6:C7: 1.389
C7:C8: 1.379
C8-F9: 1.343
C8:C10: 1.389
C10-C11: 1.508
C11-C12: 1.531
C11-C13: 1.526
C13-C14: 1.513
C13-Cl15: 1.803
C10:N16: 1.333
N16:C5: 1.336

angle: value (degrees)
C1-O2-C3: 112.6
O2-C3-N4: 110.4
O2-C3-C5: 107.8
N4-C3-C5: 113.8
C3-C5-C6: 122.9
C3-C5-N16: 114.3
C6-C5-N16: 122.8
C5-C6-C7: 118.4
C6-C7-C8: 117.8
C7-C8-F9: 119.3
C7-C8-C10: 121.3
F9-C8-C10: 119.5
C8-C10-C11: 122.3
C8-C10-N16: 120.2

**CO[C@H](N)c1ccc(F)c([C@@H](C)[C@@H](C)Cl)n1**

bond: length (Å)
C1-O2: 1.417
O2-C3: 1.399
C3-N4: 1.451
C3-C5: 1.515
C5:C6: 1.391
C6:C7: 1.388
C7:C8: 1.380
C8-F9: 1.343
C8:C10: 1.390
C10-C11: 1.509
C11-C12: 1.527
C11-C13: 1.529
C13-C14: 1.514
C13-Cl15: 1.802
C10:N16: 1.335
N16:C5: 1.335

angle: value (degrees)
C1-O2-C3: 112.7
O2-C3-N4: 110.5
O2-C3-C5: 107.6
N4-C3-C5: 113.7
C3-C5-C6: 122.8
C3-C5-N16: 114.4
C6-C5-N16: 122.8
C5-C6-C7: 118.3
C6-C7-C8: 117.8
C7-C8-F9: 119.1
C7-C8-C10: 121.3
F9-C8-C10: 119.5
C8-C10-C11: 122.4
C8-C10-N16: 120.0

**CO[C@H](N)c1cncnc1**

bond: length (Å)
C1-O2: 1.415
O2-C3: 1.420
C3-N4: 1.430
C3-C5: 1.511
C5:C6: 1.387
C6:N7: 1.337
N7:C8: 1.331
C8:N9: 1.335
N9:C10: 1.332
C10:C5: 1.390

angle: value (degrees)
C1-O2-C3: 112.8
O2-C3-N4: 110.7
O2-C3-C5: 111.4
N4-C3-C5: 109.1
C3-C5-C6: 122.5
C3-C5-C10: 121.4
C6-C5-C10: 116.1
C5-C6-N7: 122.5
C6-N7-C8: 115.8
N7-C8-N9: 127.2
C8-N9-C10: 115.7
N9-C10-C5: 122.7

**CO[C@H](N)n1nnc(OCc2cnon2)n1**

bond: length (Å)
C1-O2: 1.423
O2-C3: 1.397
C3-N4: 1.419
C3-N5: 1.461
N5:N6: 1.313
N6:N7: 1.312
N7:C8: 1.348
C8-O9: 1.328
O9-C10: 1.433
C10-C11: 1.493
C11:C12: 1.423
C12:N13: 1.301
N13:O14: 1.371
O14:N15: 1.361
C8:N16: 1.325
N16:N5: 1.331
N15:C11: 1.305

angle: value (degrees)
C1-O2-C3: 113.5
O2-C3-N4: 111.6
O2-C3-N5: 109.4
N4-C3-N5: 108.6
C3-N5-N6: 123.2
C3-N5-N16: 122.3
N6-N5-N16: 114.2
N5-N6-N7: 106.7
N6-N7-C8: 105.0
N7-C8-O9: 121.1
N7-C8-N16: 113.7
O9-C8-N16: 125.2
C8-O9-C10: 115.3
O9-C10-C11: 112.2